Computed torsional energies (gas phase, the rest relaxed at each angle, atoms numbered as in the SMILES, hydrogens last, ±0.1 kcal/mol)

O=C1C[C@@H]1CO:

| C3-C4-C5-O6 angle (degrees) | relative energy (kcal/mol) |
| --- | --- |
| -165 | 1.2 |
| -150 | 1.3 |
| -135 | 2.1 |
| -120 | 3.2 |
| -105 | 4.0 |
| -90 | 3.9 |
| -75 | 2.8 |
| -60 | 1.5 |
| -45 | 0.6 |
| -30 | 0.4 |
| -15 | 1.0 |
| 0 | 1.9 |
| 15 | 2.6 |
| 30 | 2.4 |
| 45 | 1.5 |
| 60 | 0.5 |
| 75 | 0.0 |
| 90 | 0.3 |
| 105 | 1.2 |
| 120 | 2.5 |
| 135 | 3.5 |
| 150 | 3.6 |
| 165 | 2.8 |
| 180 | 1.8 |

CC(=O)CC#N:

| C1-C2-C4-C5 angle (degrees) | relative energy (kcal/mol) |
| --- | --- |
| -165 | 1.3 |
| -150 | 1.7 |
| -135 | 2.1 |
| -120 | 2.2 |
| -105 | 2.0 |
| -90 | 1.4 |
| -75 | 0.8 |
| -60 | 0.4 |
| -45 | 0.1 |
| -30 | 0.0 |
| -15 | 0.1 |
| 0 | 0.1 |
| 15 | 0.1 |
| 30 | 0.0 |
| 45 | 0.1 |
| 60 | 0.4 |
| 75 | 0.8 |
| 90 | 1.4 |
| 105 | 2.0 |
| 120 | 2.2 |
| 135 | 2.1 |
| 150 | 1.7 |
| 165 | 1.3 |
| 180 | 1.3 |